## Bonds broken and formed (calculated, isolated molecules, 298.15 K, bond dissociation enthalpies in kJ/mol, ±2 kJ/mol)

CC(=O)Oc1cscc1-c1ccccc1 + Cl → CCl + O=COc1cscc1-c1ccccc1; broken C-C in CC(=O)Oc1cscc1-c1ccccc1 394.9, Cl-H in Cl 431.1; formed C-Cl in CCl 349.7, C-H in O=COc1cscc1-c1ccccc1 411.1; ΔH 826.0 - 760.8 = 65.2 kJ/mol

CC(=O)Oc1cscc1C=O + C → Cc1cscc1C=O + CC(=O)O; broken C-O in CC(=O)Oc1cscc1C=O 425.7, C-H in C 438.0; formed C-C in Cc1cscc1C=O 450.9, O-H in CC(=O)O 457.3; ΔH 863.7 - 908.2 = -44.5 kJ/mol